Reaction enthalpies from bond strengths (computed, isolated molecules, 298.15 K, bond dissociation enthalpies in kJ/mol, from a machine-learned potential, ±2 kJ/mol)

FCc1ccncc1 + ammonia (N) -> NF + Cc1ccncc1: ΔH 193.5 kJ/mol
  broken: F-C in FCc1ccncc1 416.4, N-H in ammonia (N) 448.6
  formed: F-N in NF 291.8, C-H in Cc1ccncc1 379.7

O=CCCCCCC(F)(F)F + hydrogen peroxide (OO) -> O=CCCO + OCCCC(F)(F)F: ΔH -213.6 kJ/mol
  broken: C-C in O=CCCCCCC(F)(F)F 373.5, O-O in hydrogen peroxide (OO) 209.5
  formed: C-O in O=CCCO 400.4, C-O in OCCCC(F)(F)F 396.2

CC(=O)ON1CCCC1=O + ammonia (N) -> CC(=O)ON1CC(N)CC1=O + hydrogen ([H][H]): ΔH 69.9 kJ/mol
  broken: C-H in CC(=O)ON1CCCC1=O 414.6, N-H in ammonia (N) 448.6
  formed: C-N in CC(=O)ON1CC(N)CC1=O 357.9, H-H in hydrogen ([H][H]) 435.4

COCOCCN + ammonia (N) -> methylamine (CN) + NCCOCO: ΔH -0.8 kJ/mol
  broken: C-O in COCOCCN 348.1, N-H in ammonia (N) 448.6
  formed: C-N in methylamine (CN) 352.4, O-H in NCCOCO 445.1